## Calculated bond dissociation enthalpies (isolated molecules, 298.15 K, some bonds left out, from a machine-learned potential, ±0.5 kcal/mol)

### CCOC1(OC)CC1(C)N

bond,radicals formed,bond dissociation enthalpy (kcal/mol)
C-C,methyl radical ([CH3]) + [CH2]OC1(OC)CC1(C)N,89.1
C-O,CC[O] + CO[C]1CC1(C)N,95.2
C-O,CCO[C]1CC1(C)N + methoxy radical (C[O]),94.9
C-C,CCOC1(OC)C[C]1N + methyl radical ([CH3]),92.0
C-N,CCOC1(OC)C[C]1C + amino radical ([NH2]),94.6
C-H,[CH2]COC1(OC)CC1(C)N + hydrogen atom ([H]),102.4
C-H,C[CH]OC1(OC)CC1(C)N + hydrogen atom ([H]),96.3
C-H,[CH2]OC1(OCC)CC1(C)N + hydrogen atom ([H]),97.6
C-H,CCOC1(OC)[CH]C1(C)N + hydrogen atom ([H]),109.0
C-H,[CH2]C1(N)CC1(OC)OCC + hydrogen atom ([H]),98.9
N-H,CCOC1(OC)CC1(C)[NH] + hydrogen atom ([H]),95.1

### NC1CCCC(C=O)O1

bond,radicals formed,bond dissociation enthalpy (kcal/mol)
C-N,amino radical ([NH2]) + O=CC1CCC[CH]O1,90.7
C-C,NC1CCC[CH]O1 + formyl radical ([CH]=O),79.9
N-H,[NH]C1CCCC(C=O)O1 + hydrogen atom ([H]),104.3
C-H,N[C]1CCCC(C=O)O1 + hydrogen atom ([H]),94.2
C-H,NC1[CH]CCC(C=O)O1 + hydrogen atom ([H]),100.8
C-H,NC1C[CH]CC(C=O)O1 + hydrogen atom ([H]),99.1
C-H,NC1CC[CH]C(C=O)O1 + hydrogen atom ([H]),100.5
C-H,NC1CCCC([C]=O)O1 + hydrogen atom ([H]),90.1

### N#CCNC(=O)CS

bond,radicals formed,bond dissociation enthalpy (kcal/mol)
C-C,[C]#N + [CH2]NC(=O)CS,109.8
C-N,[CH2]C#N + [NH]C(=O)CS,86.8
C-N,N#CC[NH] + O=[C]CS,97.8
C-C,N#CCN[C]=O + [CH2]S,83.3
C-S,[CH2]C(=O)NCC#N + sulfanyl radical ([SH]),71.6
C-H,N#C[CH]NC(=O)CS + hydrogen atom ([H]),84.8
N-H,N#CC[N]C(=O)CS + hydrogen atom ([H]),109.8
C-H,N#CCNC(=O)[CH]S + hydrogen atom ([H]),86.0
S-H,N#CCNC(=O)C[S] + hydrogen atom ([H]),87.3

### C#CCSC[N+](=O)[O-]

bond,radicals formed,bond dissociation enthalpy (kcal/mol)
C-C,[C]#C + [CH2]SC[N+](=O)[O-],118.6
C-S,C#C[CH2] + O=[N+]([O-])C[S],64.0
C-S,C#CC[S] + [CH2][N+](=O)[O-],74.1
C-H,[C]#CCSC[N+](=O)[O-] + hydrogen atom ([H]),133.7
C-H,C#C[CH]SC[N+](=O)[O-] + hydrogen atom ([H]),86.5
C-H,C#CCS[CH][N+](=O)[O-] + hydrogen atom ([H]),92.0
C-N,C#CCS[CH2] + O=[N+][O-],53.0

### CC(=O)CNS(=O)(=O)CS

bond,radicals formed,bond dissociation enthalpy (kcal/mol)
C-C,methyl radical ([CH3]) + O=[C]CNS(=O)(=O)CS,86.5
C-C,acetyl radical (C[C]=O) + [CH2]NS(=O)(=O)CS,79.3
C-N,[CH2]C(C)=O + [NH]S(=O)(=O)CS,85.3
N-S,CC(=O)C[NH] + O=[S](=O)CS,76.3
C-S,CC(=O)CN[S](=O)=O + [CH2]S,67.9
C-S,[CH2]S(=O)(=O)NCC(C)=O + sulfanyl radical ([SH]),76.5
C-H,[CH2]C(=O)CNS(=O)(=O)CS + hydrogen atom ([H]),96.6
C-H,CC(=O)[CH]NS(=O)(=O)CS + hydrogen atom ([H]),83.3
N-H,CC(=O)C[N]S(=O)(=O)CS + hydrogen atom ([H]),105.8
C-H,CC(=O)CNS(=O)(=O)[CH]S + hydrogen atom ([H]),93.1
S-H,CC(=O)CNS(=O)(=O)C[S] + hydrogen atom ([H]),88.5

### C=CCC1NC1CC#N

bond,radicals formed,bond dissociation enthalpy (kcal/mol)
C-C,vinyl radical ([CH]=C) + [CH2]C1NC1CC#N,97.7
C-C,allyl radical ([CH2]C=C) + N#CCC1[CH]N1,82.1
C-C,C=CCC1[CH]N1 + [CH2]C#N,89.4
C-C,[CH2]C1NC1CC=C + [C]#N,119.0
C-H,[CH]=CCC1NC1CC#N + hydrogen atom ([H]),111.5
C-H,C=[C]CC1NC1CC#N + hydrogen atom ([H]),107.8
C-H,C=C[CH]C1NC1CC#N + hydrogen atom ([H]),85.1
C-H,C=CC[C]1NC1CC#N + hydrogen atom ([H]),103.0
N-H,C=CCC1[N]C1CC#N + hydrogen atom ([H]),96.2
C-H,C=CCC1N[C]1CC#N + hydrogen atom ([H]),105.3
C-H,C=CCC1NC1[CH]C#N + hydrogen atom ([H]),90.8

### O=C=C(CF)CCc1ccccc1

bond,radicals formed,bond dissociation enthalpy (kcal/mol)
C-C,O=C=[C]CCc1ccccc1 + [CH2]F,92.6
C-F,[CH2]C(=C=O)CCc1ccccc1 + fluorine atom ([F]),102.0
C-C,O=C=[C]CF + [CH2]Cc1ccccc1,92.8
C-C,[CH2]C(=C=O)CF + benzyl radical ([CH2]c1ccccc1),68.8
C-C,[CH2]CC(=C=O)CF + phenyl radical ([c]1ccccc1),104.1
C-H,O=C=C([CH]F)CCc1ccccc1 + hydrogen atom ([H]),93.7
C-H,O=C=C([CH]Cc1ccccc1)CF + hydrogen atom ([H]),91.3
C-H,O=C=C(CF)C[CH]c1ccccc1 + hydrogen atom ([H]),88.5
C-H,O=C=C(CF)CCc1[c]cccc1 + hydrogen atom ([H]),113.3
C-H,O=C=C(CF)CCc1c[c]ccc1 + hydrogen atom ([H]),112.5
C-H,O=C=C(CF)CCc1cc[c]cc1 + hydrogen atom ([H]),112.9

### COc1ccc(C(CCC(C)=O)OC(C)=O)cc1

bond,radicals formed,bond dissociation enthalpy (kcal/mol)
C-O,methyl radical ([CH3]) + CC(=O)CCC(OC(C)=O)c1ccc([O])cc1,64.3
C-O,methoxy radical (C[O]) + CC(=O)CCC(OC(C)=O)c1cc[c]cc1,101.9
C-C,COc1cc[c]cc1 + CC(=O)CC[CH]OC(C)=O,104.3
C-C,COc1ccc([CH]OC(C)=O)cc1 + [CH2]CC(C)=O,79.4
C-C,[CH2]C(OC(C)=O)c1ccc(OC)cc1 + [CH2]C(C)=O,87.2
C-C,[CH2]CC(OC(C)=O)c1ccc(OC)cc1 + acetyl radical (C[C]=O),85.6
C-C,COc1ccc(C(CC[C]=O)OC(C)=O)cc1 + methyl radical ([CH3]),85.9
C-O,COc1ccc([CH]CCC(C)=O)cc1 + CC([O])=O,79.6
C-O,COc1ccc(C([O])CCC(C)=O)cc1 + acetyl radical (C[C]=O),100.4
C-C,COc1ccc(C(CCC(C)=O)O[C]=O)cc1 + methyl radical ([CH3]),93.7
C-H,[CH2]Oc1ccc(C(CCC(C)=O)OC(C)=O)cc1 + hydrogen atom ([H]),97.6
C-H,COc1[c]cc(C(CCC(C)=O)OC(C)=O)cc1 + hydrogen atom ([H]),112.6
C-H,COc1c[c]c(C(CCC(C)=O)OC(C)=O)cc1 + hydrogen atom ([H]),113.2
C-H,COc1ccc([C](CCC(C)=O)OC(C)=O)cc1 + hydrogen atom ([H]),90.4
C-H,COc1ccc(C([CH]CC(C)=O)OC(C)=O)cc1 + hydrogen atom ([H]),99.8
C-H,COc1ccc(C(C[CH]C(C)=O)OC(C)=O)cc1 + hydrogen atom ([H]),92.2
C-H,[CH2]C(=O)CCC(OC(C)=O)c1ccc(OC)cc1 + hydrogen atom ([H]),97.7
C-H,[CH2]C(=O)OC(CCC(C)=O)c1ccc(OC)cc1 + hydrogen atom ([H]),98.5